**Heats of reaction, computed (isolated molecules, 298.15 K, ±0.8 kcal/mol)**

reaction: ΔH (kcal/mol)
O=C(O)C1CC1C=COc1ccccc1 → C(=CC1CC1)Oc1ccccc1 + carbon dioxide (O=C=O): -2.9
O=C(O)C1CC1C=COc1ccccc1 + water (O) → O=C(O)C1CC1CC(O)Oc1ccccc1: -15.8
O=C(O)C1CC1C=COc1ccccc1 + hydrogen ([H][H]) → CC(C=COc1ccccc1)CC(=O)O: -32.8
O=C(O)C1CC1C=COc1ccccc1 + methane (C) → C=COc1ccccc1 + CC1CC1C(=O)O: 5.0